Computed conformers of C=C[C@H](CC)S/C=C\[S@@](C)=O (gas phase, atoms numbered as in the SMILES, hydrogens last, from a machine-learned potential, ±0.1 kcal/mol):

conformer: shape | ΔE (kcal/mol)
- 1: C1-C2-C3-C4 -123°; C2-C3-C4-C5 65°; C2-C3-S6-C7 -60°; C3-S6-C7-C8 172°; C7-C8-S9-C10 96° | 0.00
- 2: C1-C2-C3-C4 -122°; C2-C3-C4-C5 175°; C2-C3-S6-C7 -60°; C3-S6-C7-C8 174°; C7-C8-S9-C10 99° | 0.41
- 3: C1-C2-C3-C4 15°; C2-C3-C4-C5 69°; C2-C3-S6-C7 63°; C3-S6-C7-C8 156°; C7-C8-S9-C10 94° | 0.92
- 4: C1-C2-C3-C4 -119°; C2-C3-C4-C5 -58°; C2-C3-S6-C7 -62°; C3-S6-C7-C8 172°; C7-C8-S9-C10 100° | 1.04
- 5: C1-C2-C3-C4 -120°; C2-C3-C4-C5 176°; C2-C3-S6-C7 70°; C3-S6-C7-C8 151°; C7-C8-S9-C10 91° | 1.81